Computed conformers (gas phase, atoms numbered as in the SMILES, hydrogens last, ±0.004 eV):

**C[Si](C)(C)[C@H]1C=CCC[C@H]1OC(F)(F)F**

| conformer | shape | relative energy (eV) |
| --- | --- | --- |
| 1 | C1-Si2-C5-C6 42°; C9-C10-O11-C12 -136°; C10-O11-C12-F13 -55° | 0.000 |
| 2 | C1-Si2-C5-C6 70°; C9-C10-O11-C12 -77°; C10-O11-C12-F13 -49° | 0.021 |
| 3 | C1-Si2-C5-C6 -57°; C9-C10-O11-C12 38°; C10-O11-C12-F13 54° | 0.284 |

**C[Si](C)(C)[C@H]1C=CCC[C@@H]1OC(F)(F)F**

| conformer | shape | relative energy (eV) |
| --- | --- | --- |
| 1 | C1-Si2-C5-C6 172°; C9-C10-O11-C12 136°; C10-O11-C12-F13 -63° | 0.000 |
| 2 | C1-Si2-C5-C6 52°; C9-C10-O11-C12 109°; C10-O11-C12-F13 -178° | 0.009 |
| 3 | C1-Si2-C5-C6 42°; C9-C10-O11-C12 -45°; C10-O11-C12-F13 -167° | 0.136 |
| 4 | C1-Si2-C5-C6 -70°; C9-C10-O11-C12 -52°; C10-O11-C12-F13 -47° | 0.263 |

**CP(C)[C@H](CC#N)c1ccccc1**

| conformer | shape | relative energy (eV) |
| --- | --- | --- |
| 1 | C1-P2-C4-C5 -174°; P2-C4-C5-C6 176°; P2-C4-C8-C9 -118° | 0.000 |
| 2 | C1-P2-C4-C5 177°; P2-C4-C5-C6 69°; P2-C4-C8-C9 -117° | 0.014 |
| 3 | C1-P2-C4-C5 78°; P2-C4-C5-C6 172°; P2-C4-C8-C9 -94° | 0.025 |
| 4 | C1-P2-C4-C5 -166°; P2-C4-C5-C6 -56°; P2-C4-C8-C9 -122° | 0.045 |
| 5 | C1-P2-C4-C5 80°; P2-C4-C5-C6 67°; P2-C4-C8-C9 -93° | 0.068 |

**C=C(S)CC(=O)n1nnc(C(F)F)c1C(=O)OC(N)=O**

| conformer | shape | relative energy (eV) |
| --- | --- | --- |
| 1 | C1-C2-S3-H23 139°; C1-C2-C4-C5 -118°; C2-C4-C5-O6 12°; C4-C5-N7-N8 -28°; N9-C10-C11-F12 -104°; hydrogen bond N19-H···O16 1.95 Å | 0.000 |
| 2 | C1-C2-S3-H23 -140°; C1-C2-C4-C5 115°; C2-C4-C5-O6 107°; C4-C5-N7-N8 -33°; N9-C10-C11-F12 21°; hydrogen bond N19-H···O16 1.94 Å | 0.013 |
| 3 | C1-C2-S3-H23 6°; C1-C2-C4-C5 19°; C2-C4-C5-O6 -101°; C4-C5-N7-N8 16°; N9-C10-C11-F12 -133° | 0.074 |
| 4 | C1-C2-S3-H23 -141°; C1-C2-C4-C5 57°; C2-C4-C5-O6 -108°; C4-C5-N7-N8 17°; N9-C10-C11-F12 -151°; hydrogen bond N19-H···O16 1.90 Å | 0.080 |
| 5 | C1-C2-S3-H23 8°; C1-C2-C4-C5 -100°; C2-C4-C5-O6 11°; C4-C5-N7-N8 18°; N9-C10-C11-F12 -145°; hydrogen bond N19-H···O16 1.91 Å | 0.084 |